## Tautomeric equilibria, computed (gas phase, 298.15 K, machine-learned potential, ±2 kJ/mol)

tautomer A	tautomer B	ΔH (A to B) (kJ/mol)	ΔG (A to B) (kJ/mol)	B at equilibrium (%)
C#Cc1cc(C(F)(F)F)[nH]n1	C#Cc1cc(C(F)(F)F)n[nH]1	-9	-9	97